# Conformers (computed, gas phase, atoms numbered as in the SMILES, hydrogens last, ±0.4 kJ/mol)

## C=CO[C@@H](/C=C/CC(=O)O)c1ccc(C#N)cc1

conformer,shape,ΔE (kJ/mol)
1,C1-C2-O3-C4 0°; C2-O3-C4-C5 77°; O3-C4-C5-C6 -134°; C5-C6-C7-C8 117°; C6-C7-C8-O9 -2°,0.0
2,C1-C2-O3-C4 3°; C2-O3-C4-C5 162°; O3-C4-C5-C6 126°; C5-C6-C7-C8 126°; C6-C7-C8-O9 5°,1.0
3,C1-C2-O3-C4 3°; C2-O3-C4-C5 165°; O3-C4-C5-C6 -125°; C5-C6-C7-C8 -132°; C6-C7-C8-O9 -15°,1.3
4,C1-C2-O3-C4 -2°; C2-O3-C4-C5 76°; O3-C4-C5-C6 -131°; C5-C6-C7-C8 -126°; C6-C7-C8-O9 -10°,1.9
5,C1-C2-O3-C4 2°; C2-O3-C4-C5 165°; O3-C4-C5-C6 -125°; C5-C6-C7-C8 115°; C6-C7-C8-O9 -126°,3.1

## C=CO[C@@H](/C=C\CC(=O)O)c1ccc(C#N)cc1

conformer,shape,ΔE (kJ/mol)
1,C1-C2-O3-C4 3°; C2-O3-C4-C5 166°; O3-C4-C5-C6 -120°; C5-C6-C7-C8 -93°; C6-C7-C8-O9 97°,0.0
2,C1-C2-O3-C4 -1°; C2-O3-C4-C5 77°; O3-C4-C5-C6 -136°; C5-C6-C7-C8 -111°; C6-C7-C8-O9 15°,4.5
3,C1-C2-O3-C4 4°; C2-O3-C4-C5 165°; O3-C4-C5-C6 -135°; C5-C6-C7-C8 145°; C6-C7-C8-O9 14°,6.5
4,C1-C2-O3-C4 175°; C2-O3-C4-C5 69°; O3-C4-C5-C6 -122°; C5-C6-C7-C8 -101°; C6-C7-C8-O9 24°,9.4
5,C1-C2-O3-C4 3°; C2-O3-C4-C5 166°; O3-C4-C5-C6 -135°; C5-C6-C7-C8 92°; C6-C7-C8-O9 -108°,9.7